Electron affinities of radicals, computed (isolated molecules, 298.15 K, from a machine-learned potential, ±0.5 kcal/mol):

radical: anion, electron affinity (kcal/mol)
CC(=O)[CH]B[Si](C)(C)C: CC(=O)[CH-]B[Si](C)(C)C, 72.2